Computed positions (Å) and forces (eV/Å, ±0.009), distorted molecules. Atoms in the order of the SMILES, hydrogens last

NC/C=C\OCCN

Energy above the relaxed shape: 0.38 eV

atom,x (Å),y (Å),z (Å),Fx (eV/Å),Fy (eV/Å),Fz (eV/Å)
N1,2.72,-2.49,0.20,-0.74,0.59,0.25
C2,2.04,-1.24,0.64,0.23,0.84,-0.01
C3,0.66,-1.54,1.15,2.31,-1.86,0.82
C4,-0.44,-0.93,0.85,-0.81,2.70,-2.00
O5,-0.48,0.19,0.00,2.18,-1.33,1.69
C6,-1.69,0.52,-0.53,-1.95,0.87,-0.46
C7,-1.58,1.91,-1.12,-0.36,-0.72,-0.22
N8,-1.32,2.85,-0.07,-2.48,0.86,-1.43
H9,3.65,-2.28,-0.12,0.03,0.01,-0.11
H10,2.19,-2.85,-0.59,0.21,-0.12,-0.06
H11,2.67,-0.81,1.47,-0.66,-0.38,-0.78
H12,1.93,-0.46,-0.15,0.35,-0.66,0.60
H13,0.59,-2.42,1.80,-0.06,0.46,-0.16
H14,-1.39,-1.17,1.22,-1.26,-0.55,0.60
H15,-1.98,-0.21,-1.27,-0.18,-0.28,-0.50
H16,-2.50,0.56,0.22,0.22,-0.12,0.12
H17,-0.85,1.86,-1.93,0.44,0.15,0.00
H18,-2.51,2.18,-1.60,-0.28,-0.09,0.05
H19,-0.48,2.64,0.35,2.81,-0.71,1.48
H20,-1.22,3.77,-0.48,0.01,0.32,0.11

Bond to hydrogen, length, relaxed length, force on H away from its neighbour:
N1–H9 1.01 1.01 0.06
N1–H10 1.02 1.01 -0.02
C2–H11 1.13 1.09 -1.09
C2–H12 1.12 1.09 -0.92
C3–H13 1.10 1.08 -0.46
C4–H14 1.05 1.08 1.48
C6–H15 1.08 1.09 0.58
C6–H16 1.10 1.09 -0.08
C7–H17 1.09 1.10 0.29
C7–H18 1.08 1.10 0.20
N8–H19 0.96 1.02 3.25
N8–H20 1.01 1.01 0.25

CC(=O)NCC(=O)/C=C(/O)[Si](C)(C)C

Energy above the relaxed shape: 8.82 eV

atom,x (Å),y (Å),z (Å),Fx (eV/Å),Fy (eV/Å),Fz (eV/Å)
C1,4.80,1.16,1.50,13.01,1.06,-5.78
C2,3.65,1.16,2.19,-4.25,1.44,0.28
O3,3.56,1.52,3.34,-0.47,-0.37,1.47
N4,2.60,0.94,1.37,1.43,1.19,6.19
C5,1.40,0.93,1.96,-5.06,-5.50,1.15
C6,0.37,0.36,0.92,-2.75,1.89,-0.41
O7,0.61,0.22,-0.29,0.62,-0.48,1.56
C8,-1.14,0.33,1.34,-0.77,-2.51,-1.92
C9,-2.08,-0.25,0.46,-0.53,0.67,0.61
O10,-3.47,-0.44,0.84,18.03,4.17,16.17
Si11,-1.81,-0.81,-1.34,-2.76,2.24,-0.50
C12,-1.48,0.74,-2.52,2.06,-0.99,3.41
C13,-0.83,-2.33,-1.61,1.46,0.56,19.70
C14,-3.61,-1.24,-1.88,-0.15,-3.33,0.01
H15,5.04,0.95,0.31,-2.01,0.14,2.75
H16,5.62,0.44,1.94,-1.60,1.42,-0.32
H17,5.52,2.30,1.44,-2.52,-3.11,0.94
H18,2.74,0.80,0.49,0.60,-1.10,-6.09
H19,0.96,1.82,2.33,-0.09,1.16,0.54
H20,1.30,0.05,2.87,0.44,2.54,-2.08
H21,-1.48,0.42,2.36,0.28,0.49,0.51
H22,-4.02,-0.56,0.32,-14.27,-3.27,-15.30
H23,-2.04,1.63,-2.35,-1.01,0.35,0.39
H24,-1.57,0.44,-3.50,-0.02,-0.60,-2.32
H25,-0.45,1.04,-2.25,-0.31,-0.15,-0.71
H26,-0.98,-2.39,-2.43,-2.49,-2.98,-17.97
H27,0.11,-1.98,-1.32,2.04,0.11,-0.14
H28,-1.07,-3.21,-0.83,0.14,1.95,-2.32
H29,-3.58,-1.62,-2.96,0.03,0.63,1.20
H30,-4.41,-0.47,-1.86,0.39,-0.32,0.23
H31,-3.96,-2.27,-1.30,0.53,2.70,-1.23

Bond to hydrogen, length, relaxed length, force on H away from its neighbour:
C1–H15 1.23 1.09 -3.07
C1–H16 1.18 1.09 -2.10
C1–H17 1.35 1.09 -4.01
N4–H18 0.90 1.01 6.21
C5–H19 1.06 1.09 1.20
C5–H20 1.27 1.10 -3.29
C8–H21 1.08 1.09 0.43
O10–H22 0.77 0.96 21.13
C12–H23 1.07 1.09 0.89
C12–H24 1.03 1.09 2.39
C12–H25 1.11 1.09 -0.50
C13–H26 0.84 1.09 18.29
C13–H27 1.04 1.08 1.83
C13–H28 1.20 1.08 -2.97
C14–H29 1.15 1.09 -1.34
C14–H30 1.11 1.09 -0.50
C14–H31 1.23 1.09 -2.98

CC(=O)OCOOC(C)=O

Energy above the relaxed shape: 10.04 eV

atom,x (Å),y (Å),z (Å),Fx (eV/Å),Fy (eV/Å),Fz (eV/Å)
C1,0.09,2.42,1.43,-1.11,-23.81,-1.51
C2,1.03,1.63,0.41,1.58,6.20,-4.13
O3,1.59,2.24,-0.58,-2.05,-2.15,3.97
O4,1.22,0.36,0.56,-1.49,0.50,6.87
C5,1.93,-0.41,-0.28,6.63,6.26,2.47
O6,1.15,-0.60,-1.17,-5.37,-1.15,-12.79
O7,0.15,-1.58,-1.07,0.08,-1.73,2.04
C8,-1.09,-1.16,-0.72,7.47,16.99,-5.47
C9,-1.91,-2.11,-0.54,-6.01,-1.18,5.92
O10,-1.39,0.27,-1.03,1.28,-8.31,2.65
H11,-1.04,1.80,1.12,3.03,2.24,0.70
H12,0.22,2.00,2.38,0.46,-0.09,1.47
H13,0.02,3.25,1.36,-1.13,19.06,-2.00
H14,2.34,-1.20,0.15,1.80,-3.30,2.51
H15,2.86,0.40,-0.76,-2.51,-2.53,0.99
H16,-2.79,-1.62,-0.50,-3.66,0.87,-0.41
H17,-1.83,-2.51,0.40,0.56,-1.18,2.69
H18,-1.82,-2.81,-1.13,0.45,-6.68,-5.96

Bond to hydrogen, length, relaxed length, force on H away from its neighbour:
C1–H11 1.33 1.09 -3.79
C1–H12 1.05 1.09 1.43
C1–H13 0.84 1.08 19.19
C5–H14 0.99 1.08 4.48
C5–H15 1.32 1.09 -3.67
C9–H16 1.01 1.09 3.60
C9–H17 1.02 1.09 2.97
C9–H18 0.92 1.08 8.95

N[C@H](C=O)C[N+](=O)[O-]

Energy above the relaxed shape: 0.72 eV

atom,x (Å),y (Å),z (Å),Fx (eV/Å),Fy (eV/Å),Fz (eV/Å)
N1,0.73,-0.68,1.30,-2.69,1.08,-1.11
C2,-0.22,-0.76,0.15,-1.01,1.85,3.43
C3,0.38,-1.09,-1.10,-3.08,0.69,-4.74
O4,-0.25,-0.98,-2.18,1.40,-0.44,2.27
C5,-0.98,0.60,0.06,-0.57,0.20,2.59
N6,-0.07,1.76,-0.19,0.11,-2.02,-0.24
O7,1.05,1.47,-0.47,2.84,-1.20,-0.73
O8,-0.43,2.88,-0.11,-2.25,2.71,0.54
H9,1.52,-0.17,1.04,1.22,0.65,-0.34
H10,0.97,-1.56,1.63,0.66,-2.02,0.73
H11,-1.04,-1.46,0.41,0.53,0.07,-0.15
H12,1.36,-1.38,-1.11,2.61,-0.92,-0.04
H13,-1.73,0.60,-0.70,-0.47,0.06,-0.78
H14,-1.47,0.88,1.05,0.69,-0.71,-1.44

Bond to hydrogen, length, relaxed length, force on H away from its neighbour:
N1–H9 0.98 1.02 1.42
N1–H10 0.97 1.01 2.24
C2–H11 1.11 1.10 -0.47
C3–H12 1.02 1.10 2.76
C5–H13 1.07 1.09 0.89
C5–H14 1.14 1.09 -1.72

C=C(CF)CO/C=C/C(C)C

Energy above the relaxed shape: 0.44 eV

atom,x (Å),y (Å),z (Å),Fx (eV/Å),Fy (eV/Å),Fz (eV/Å)
C1,3.61,-1.56,0.88,3.32,-2.96,2.49
C2,3.05,-0.82,0.00,-3.90,1.75,-0.80
C3,3.69,-0.34,-1.20,-0.87,0.96,-2.14
F4,3.69,1.06,-1.20,0.17,-0.07,0.17
C5,1.57,-0.39,0.20,1.32,-0.46,-0.08
O6,0.81,-0.88,-0.90,0.46,0.27,0.30
C7,-0.49,-0.53,-0.88,-0.15,-0.22,-0.63
C8,-1.14,0.19,0.03,-1.20,-0.46,-0.80
C9,-2.61,0.49,-0.07,0.16,-0.25,-0.76
C10,-2.84,1.98,-0.24,-0.58,0.37,1.07
C11,-3.37,-0.05,1.12,-1.67,-1.87,-0.34
H12,3.12,-1.99,1.76,0.11,0.43,-0.56
H13,4.70,-1.88,0.75,-1.47,0.46,0.21
H14,4.70,-0.67,-1.28,0.84,-0.27,-0.11
H15,3.11,-0.60,-2.13,0.61,-0.11,0.94
H16,1.20,-0.80,1.14,-0.03,-0.07,-0.02
H17,1.53,0.70,0.26,-0.16,0.07,-0.23
H18,-0.98,-0.92,-1.78,-0.04,0.12,0.33
H19,-0.68,0.57,0.88,0.88,0.50,1.16
H20,-3.02,-0.03,-0.95,0.18,0.10,0.00
H21,-3.92,2.20,-0.29,0.22,-0.09,-0.08
H22,-2.46,2.52,0.65,-0.03,-0.17,-0.50
H23,-2.37,2.37,-1.12,0.29,0.16,-0.34
H24,-3.05,0.35,2.05,0.42,0.49,0.86
H25,-3.30,-1.18,1.20,0.25,1.15,-0.11
H26,-4.47,0.12,1.03,0.88,0.16,-0.01

Bond to hydrogen, length, relaxed length, force on H away from its neighbour:
C1–H12 1.10 1.08 -0.67
C1–H13 1.14 1.08 -1.55
C3–H14 1.07 1.10 0.89
C3–H15 1.13 1.09 -1.06
C5–H16 1.09 1.10 0.02
C5–H17 1.09 1.09 0.06
C7–H18 1.10 1.08 -0.30
C8–H19 1.04 1.08 1.52
C9–H20 1.10 1.09 -0.11
C10–H21 1.10 1.08 -0.23
C10–H22 1.11 1.09 -0.49
C10–H23 1.07 1.10 0.46
C11–H24 1.06 1.09 1.06
C11–H25 1.13 1.09 -1.14
C11–H26 1.12 1.09 -0.84

CC/C=C/C=C\C=C\C(C)(C)C

Energy above the relaxed shape: 2.16 eV

atom,x (Å),y (Å),z (Å),Fx (eV/Å),Fy (eV/Å),Fz (eV/Å)
C1,4.15,3.66,-0.34,3.11,-2.28,2.25
C2,3.63,2.71,0.74,3.37,-2.75,-2.24
C3,3.47,1.23,0.20,3.21,3.94,0.42
C4,2.31,0.70,0.11,-2.14,-4.55,-1.41
C5,2.14,-0.70,-0.48,-0.86,0.86,0.64
C6,0.98,-1.43,-0.56,0.08,6.33,2.78
C7,-0.38,-0.95,-0.10,4.75,2.87,-0.23
C8,-1.40,-1.69,-0.36,-2.36,-2.27,0.29
C9,-2.77,-1.32,0.07,-1.42,-2.09,-0.28
C10,-2.85,0.05,0.70,-2.60,-0.01,-1.65
C11,-3.32,-2.38,1.14,1.63,-0.61,-3.00
C12,-3.66,-1.49,-1.22,-2.65,0.13,4.92
H13,4.35,4.62,0.02,0.19,1.33,0.55
H14,5.08,3.22,-0.70,0.14,0.37,0.19
H15,3.60,3.69,-1.16,-2.93,0.28,-3.22
H16,2.78,3.08,1.10,-3.55,1.01,1.70
H17,4.39,2.66,1.52,-0.03,0.17,0.31
H18,4.39,0.78,-0.22,-0.70,0.11,0.40
H19,1.42,1.12,0.47,-0.93,0.90,0.52
H20,3.06,-1.14,-0.83,-0.02,-0.10,-0.09
H21,1.08,-2.31,-0.98,0.04,-4.71,-2.10
H22,-0.43,0.13,0.30,-0.02,-2.28,-0.57
H23,-1.24,-2.70,-0.80,-0.26,0.88,0.28
H24,-2.55,0.82,-0.03,0.14,0.06,0.45
H25,-2.34,0.08,1.61,1.03,0.28,1.14
H26,-3.94,0.21,0.93,0.87,0.13,-0.17
H27,-2.70,-2.32,2.01,0.12,-0.07,0.80
H28,-3.20,-3.41,0.65,-0.23,1.23,0.86
H29,-4.35,-2.18,1.29,-0.88,0.11,0.50
H30,-4.76,-1.26,-0.97,1.33,-0.78,-0.11
H31,-3.46,-0.75,-1.85,1.39,3.30,-3.26
H32,-3.56,-2.41,-1.68,0.19,-1.80,-0.66

Bond to hydrogen, length, relaxed length, force on H away from its neighbour:
C1–H13 1.04 1.09 1.45
C1–H14 1.09 1.09 -0.09
C1–H15 0.99 1.09 4.31
C2–H16 0.99 1.10 4.03
C2–H17 1.09 1.09 0.19
C3–H18 1.11 1.09 -0.78
C4–H19 1.05 1.08 1.33
C5–H20 1.08 1.09 0.05
C6–H21 0.98 1.09 5.13
C7–H22 1.15 1.08 -2.33
C8–H23 1.11 1.08 -0.95
C10–H24 1.10 1.09 -0.22
C10–H25 1.04 1.09 1.51
C10–H26 1.13 1.09 -0.86
C11–H27 1.07 1.09 0.72
C11–H28 1.15 1.09 -1.50
C11–H29 1.06 1.09 0.95
C12–H30 1.15 1.09 -1.45
C12–H31 0.99 1.09 4.81
C12–H32 1.03 1.09 1.91

C#C[C@H]1CC[C@H](CCl)C1=O

Energy above the relaxed shape: 0.11 eV

atom,x (Å),y (Å),z (Å),Fx (eV/Å),Fy (eV/Å),Fz (eV/Å)
C1,3.66,0.28,0.60,-0.42,-0.07,0.00
C2,2.47,0.09,0.66,1.52,0.12,-0.22
C3,1.05,-0.13,0.68,-0.07,0.24,-0.62
C4,0.22,1.09,1.01,-0.56,0.73,-0.80
C5,-1.19,0.73,0.51,0.82,-0.05,-0.17
C6,-0.94,0.01,-0.81,-0.18,0.19,0.10
C7,-1.97,-0.97,-1.30,1.07,-0.67,-0.11
Cl8,-2.25,-2.30,-0.12,0.06,0.18,-0.13
C9,0.44,-0.60,-0.65,0.38,-0.70,0.04
O10,0.94,-1.37,-1.43,-0.05,0.21,0.06
H11,4.73,0.44,0.54,-0.50,-0.06,0.06
H12,0.83,-0.92,1.39,-0.26,-0.42,0.31
H13,0.58,1.97,0.45,0.07,-0.42,0.30
H14,0.25,1.31,2.06,-0.03,0.29,0.68
H15,-1.61,0.03,1.19,-0.63,-0.58,0.73
H16,-1.84,1.59,0.43,-0.19,0.22,-0.06
H17,-0.83,0.78,-1.57,0.06,0.18,-0.45
H18,-1.63,-1.45,-2.24,-0.05,0.16,0.42
H19,-2.90,-0.50,-1.47,-1.04,0.46,-0.12

Bond to hydrogen, length, relaxed length, force on H away from its neighbour:
C1–H11 1.08 1.06 -0.51
C3–H12 1.08 1.10 0.56
C4–H13 1.10 1.10 -0.46
C4–H14 1.07 1.09 0.72
C5–H15 1.06 1.09 1.10
C5–H16 1.08 1.08 0.29
C6–H17 1.09 1.09 0.45
C7–H18 1.11 1.08 -0.44
C7–H19 1.06 1.09 1.14

O=C(/C=C/c1ccc(F)cc1)CCl

Energy above the relaxed shape: 1.03 eV

atom,x (Å),y (Å),z (Å),Fx (eV/Å),Fy (eV/Å),Fz (eV/Å)
O1,-1.45,-3.15,0.95,-0.05,-0.02,0.04
C2,-1.83,-2.02,1.20,-0.03,-0.07,0.02
C3,-1.13,-0.80,0.75,0.19,-0.43,-0.14
C4,-0.02,-0.90,0.00,1.23,-3.60,-0.90
C5,0.79,0.19,-0.52,0.18,-0.30,-0.12
C6,0.43,1.54,-0.37,-0.07,0.01,0.04
C7,1.23,2.55,-0.87,0.02,-0.01,-0.01
C8,2.40,2.21,-1.53,0.01,-0.02,-0.01
F9,3.17,3.19,-2.02,0.00,0.00,0.00
C10,2.79,0.90,-1.70,-0.04,0.03,0.03
C11,1.97,-0.11,-1.20,0.04,0.05,-0.02
C12,-3.05,-1.84,2.08,0.01,0.01,-0.01
Cl13,-4.20,-0.67,1.38,0.01,-0.01,0.01
H14,-1.55,0.15,1.04,0.03,0.04,-0.02
H15,0.41,-2.21,-0.32,-1.52,4.32,1.10
H16,-0.49,1.80,0.14,0.01,0.00,-0.01
H17,0.96,3.59,-0.77,-0.01,-0.01,0.01
H18,3.71,0.67,-2.22,0.01,0.00,-0.01
H19,2.26,-1.14,-1.32,-0.03,0.01,0.01
H20,-3.56,-2.79,2.19,0.00,0.01,-0.01
H21,-2.76,-1.46,3.05,-0.01,0.00,0.00

Bond to hydrogen, length, relaxed length, force on H away from its neighbour:
C3–H14 1.08 1.08 0.02
C4–H15 1.42 1.09 -4.71
C6–H16 1.08 1.08 -0.01
C7–H17 1.08 1.08 -0.01
C10–H18 1.08 1.08 0.01
C11–H19 1.08 1.08 -0.02
C12–H20 1.08 1.08 -0.01
C12–H21 1.08 1.08 0.00